Computed positions (Å), displacements from the relaxed shape (Å), forces (kcal/mol/Å, ±0.2) and work on the way back, half of force times distance (kcal/mol), distorted molecules. Atoms in the order of the SMILES, hydrogens last

**Fc1ccc(C2=C[C@@H]([C@@H]3CO3)C2)cc1**

F1: at (-2.926, -3.647, 2.940); moved by (0.000, 0.000, 0.000); force (-0.1, 1.4, -0.1); work (0.0)
C2: at (-2.268, -2.758, 2.179); moved by (0.000, 0.000, 0.000); force (3.0, 4.8, -3.8); work (0.0)
C3: at (-2.558, -1.411, 2.326); moved by (0.000, 0.000, 0.000); force (7.0, 37.9, -11.2); work (0.0)
C4: at (-1.893, -0.413, 1.548); moved by (-0.016, 0.084, 0.009); force (29.7, -157.2, -13.0); work (6.9)
C5: at (-0.915, -0.921, 0.614); moved by (0.000, 0.000, 0.000); force (-18.5, 28.8, 15.5); work (0.0)
C6: at (-0.193, 0.032, -0.217); moved by (0.000, 0.000, 0.000); force (2.3, -3.3, -1.9); work (0.0)
C7: at (-0.193, 1.371, -0.361); moved by (0.000, 0.000, 0.000); force (0.3, 0.8, -0.4); work (0.0)
C8: at (0.871, 1.367, -1.441); moved by (0.000, 0.000, 0.000); force (-0.6, -0.2, -0.1); work (0.0)
C9: at (2.161, 2.031, -1.082); moved by (0.000, 0.000, 0.000); force (0.8, 0.0, 0.3); work (0.0)
C10: at (2.533, 3.337, -1.622); moved by (0.000, 0.000, 0.000); force (-0.3, 0.2, 0.0); work (0.0)
O11: at (3.128, 2.139, -2.131); moved by (0.000, 0.000, 0.000); force (0.0, -0.2, 0.0); work (0.0)
C12: at (0.865, -0.189, -1.280); moved by (0.000, 0.000, 0.000); force (0.1, 0.7, -0.4); work (0.0)
C13: at (-0.653, -2.287, 0.495); moved by (0.000, 0.000, 0.000); force (-4.8, 4.7, 4.3); work (0.0)
C14: at (-1.328, -3.218, 1.277); moved by (0.000, 0.000, 0.000); force (-0.7, -0.1, 1.0); work (0.0)
H15: at (-3.303, -1.101, 3.044); moved by (0.000, 0.000, 0.000); force (-1.5, -2.9, 2.0); work (0.0)
H16: at (-2.090, 0.559, 1.641); moved by (0.000, 0.000, 0.000); force (-17.2, 84.2, 8.3); work (0.0)
H17: at (-0.742, 2.175, 0.110); moved by (0.000, 0.000, 0.000); force (0.0, 0.0, 0.0); work (0.0)
H18: at (0.545, 1.710, -2.424); moved by (0.000, 0.000, 0.000); force (0.1, 0.0, 0.0); work (0.0)
H19: at (2.584, 1.736, -0.125); moved by (0.000, 0.000, 0.000); force (-0.1, 0.1, -0.2); work (0.0)
H20: at (3.205, 3.978, -1.066); moved by (0.000, 0.000, 0.000); force (0.0, 0.1, 0.0); work (0.0)
H21: at (1.856, 3.833, -2.306); moved by (0.000, 0.000, 0.000); force (0.1, -0.1, 0.0); work (0.0)
H22: at (0.536, -0.735, -2.164); moved by (0.000, 0.000, 0.000); force (0.1, 0.0, 0.0); work (0.0)
H23: at (1.810, -0.605, -0.930); moved by (0.000, 0.000, 0.000); force (0.1, -0.1, -0.1); work (0.0)
H24: at (0.087, -2.624, -0.217); moved by (0.000, 0.000, 0.000); force (0.2, 0.9, -0.3); work (0.0)
H25: at (-1.134, -4.276, 1.197); moved by (0.000, 0.000, 0.000); force (0.1, -0.5, -0.2); work (0.0)

Sum of the work: 6.9 kcal/mol. Energy above the relaxed shape: 6.6 kcal/mol

**C#C[C@@H](Br)CCC=O**

C1: at (-2.529, -0.719, 2.125); moved by (0.000, 0.000, 0.000); force (-1.8, 0.0, 1.8); work (0.0)
C2: at (-1.687, -0.746, 1.265); moved by (0.000, 0.000, 0.000); force (1.4, 0.3, -1.6); work (0.0)
C3: at (-0.660, -0.730, 0.241); moved by (0.000, 0.000, 0.000); force (-0.5, 0.2, 0.3); work (0.0)
Br4: at (-1.386, -1.567, -1.389); moved by (0.000, 0.000, 0.000); force (0.0, 0.0, -0.2); work (0.0)
C5: at (-0.176, 0.685, -0.060); moved by (0.000, 0.000, 0.000); force (-1.2, -0.1, 0.9); work (0.0)
C6: at (0.930, 0.756, -1.095); moved by (0.000, 0.000, 0.000); force (4.9, -4.8, 7.9); work (0.0)
C7: at (2.227, 0.139, -0.653); moved by (0.000, 0.000, 0.000); force (18.6, -51.5, 117.2); work (0.0)
O8: at (2.431, -0.396, 0.547); moved by (0.019, -0.049, 0.109); force (-23.0, 59.8, -134.9); work (9.0)
H9: at (-3.273, -0.709, 2.883); moved by (0.000, 0.000, 0.000); force (0.6, 0.0, -0.5); work (0.0)
H10: at (0.169, -1.372, 0.522); moved by (0.000, 0.000, 0.000); force (0.6, 0.0, 0.1); work (0.0)
H11: at (0.180, 1.095, 0.887); moved by (0.000, 0.000, 0.000); force (0.2, -0.2, -0.4); work (0.0)
H12: at (-1.029, 1.282, -0.380); moved by (0.000, 0.000, 0.000); force (0.0, 0.1, -0.4); work (0.0)
H13: at (1.147, 1.798, -1.351); moved by (0.000, 0.000, 0.000); force (0.6, -0.1, 0.3); work (0.0)
H14: at (0.634, 0.279, -2.033); moved by (0.000, 0.000, 0.000); force (0.6, -0.5, 0.2); work (0.0)
H15: at (3.039, 0.157, -1.399); moved by (0.000, 0.000, 0.000); force (-1.1, -3.4, 9.5); work (0.0)

Sum of the work: 9.0 kcal/mol. Energy above the relaxed shape: 10.4 kcal/mol